Conformers of CS(=O)(=O)[C@@H]1C[C@@H](Cc2ccccc2)CCC1=O, computed (gas phase, atoms numbered as in the SMILES, hydrogens last, ±0.4 kJ/mol):

| conformer | shape | ΔE (kJ/mol) |
| --- | --- | --- |
| 1 | C1-S2-C5-C6 -165°; C6-C7-C8-C9 -177°; C7-C8-C9-C10 71° | 0.00 |
| 2 | C1-S2-C5-C6 -165°; C6-C7-C8-C9 -58°; C7-C8-C9-C10 114° | 1.36 |
| 3 | C1-S2-C5-C6 -164°; C6-C7-C8-C9 60°; C7-C8-C9-C10 -92° | 2.27 |
| 4 | C1-S2-C5-C6 -66°; C6-C7-C8-C9 -59°; C7-C8-C9-C10 114° | 11.43 |
| 5 | C1-S2-C5-C6 -75°; C6-C7-C8-C9 -175°; C7-C8-C9-C10 69° | 14.70 |